Isomers of C7H16NO2P (computed, gas phase, 298.15 K, ±0.02 eV)

{"isomer": "CC(=O)CC[C@@](N)(O)P(C)C", "delta_h_relative_to_the_lowest_isomer_listed_ev": 2.245}
{"isomer": "C[C@@H](CCC(N)=O)P(C)(C)=O", "delta_h_relative_to_the_lowest_isomer_listed_ev": 0.000}